Computed positions (Å), a relaxed molecule. Atoms in no particular order

atom x y z
C1 -0.443 -1.739 0.275
C2 0.038 0.670 -0.689
H3 -1.674 -0.481 -1.106
C4 0.235 -2.591 -0.818
H5 2.488 3.137 -0.170
C6 -0.248 -0.683 2.339
H7 -1.400 -2.150 0.612
C8 -0.578 1.894 -0.723
H9 -1.118 -1.220 2.727
H10 0.202 -1.581 -2.738
H11 0.475 -0.539 3.136
O12 0.730 -3.681 -0.873
C13 1.606 2.542 -0.339
N14 0.032 -1.605 -1.747
S15 1.726 0.838 -0.407
C16 0.322 2.974 -0.516
H17 0.034 4.013 -0.506
H18 -0.563 0.289 1.956
C19 -0.625 -0.650 -0.854
H20 -1.638 2.011 -0.896
O21 0.397 -1.447 1.334

Bonds of each atom but hydrogen, with their lengths:
C1: C4 1.543, H7 1.095, C19 1.579, O21 1.383
C2: C8 1.371, S15 1.720, C19 1.486
C4: C1 1.543, O12 1.198, N14 1.370
C6: H9 1.094, H11 1.086, H18 1.091, O21 1.418
C8: C2 1.371, C16 1.421, H20 1.080
O12: C4 1.198
C13: H5 1.077, S15 1.710, C16 1.366
N14: C4 1.370, H10 1.006, C19 1.463
S15: C2 1.720, C13 1.710
C16: C8 1.421, C13 1.366, H17 1.078
C19: C1 1.579, C2 1.486, H3 1.092, N14 1.463
O21: C1 1.383, C6 1.418

Double bond: C4=O12
Aromatic bonds: C2:C8, C2:S15, C8:C16, C13:S15, C13:C16

SMILES: CO[C@@H]1C(=O)N[C@@H]1c1cccs1

Atoms in the order of the SMILES: C6, O21, C1, C4, O12, N14, C19, C2, C8, C16, C13, S15